## Conformers, computed (isolated molecules, atoms numbered as in the SMILES, hydrogens last, machine-learned potential, ±0.004 eV)

### C#CS[C@H]1CC[C@](F)([N+](=O)[O-])N[C@]1(C#C)P(C)C

conformer: shape | energy above the lowest (eV)
1: C2-S3-C4-C5 73°; C6-C7-N9-O10 -170°; N12-C13-P16-C17 54°; S3 on C4 equatorial; F8 on C7 axial; N9 on C7 equatorial; C14 on C13 axial; P16 on C13 equatorial | 0.000
2: C2-S3-C4-C5 66°; C6-C7-N9-O10 -170°; N12-C13-P16-C17 45°; S3 on C4 equatorial; F8 on C7 axial; N9 on C7 equatorial; C14 on C13 axial; P16 on C13 equatorial | 0.005
3: C2-S3-C4-C5 135°; C6-C7-N9-O10 10°; N12-C13-P16-C17 -52°; S3 on C4 equatorial; F8 on C7 axial; N9 on C7 equatorial; C14 on C13 axial; P16 on C13 equatorial | 0.043
4: C2-S3-C4-C5 73°; C6-C7-N9-O10 -171°; N12-C13-P16-C17 168°; S3 on C4 equatorial; F8 on C7 axial; N9 on C7 equatorial; C14 on C13 axial; P16 on C13 equatorial | 0.051
5: C2-S3-C4-C5 -36°; C6-C7-N9-O10 -170°; N12-C13-P16-C17 -50°; S3 on C4 equatorial; F8 on C7 axial; N9 on C7 equatorial; C14 on C13 axial; P16 on C13 equatorial | 0.066

### C#CS[C@H]1CC[C@](F)([N+](=O)[O-])N[C@@]1(C#C)P(C)C

1: C2-S3-C4-C5 62°; C6-C7-N9-O10 -173°; N12-C13-P16-C17 -177°; S3 on C4 axial; F8 on C7 equatorial; N9 on C7 axial; C14 on C13 axial; P16 on C13 equatorial | 0.000
2: C2-S3-C4-C5 68°; C6-C7-N9-O10 -173°; N12-C13-P16-C17 -68°; S3 on C4 axial; F8 on C7 equatorial; N9 on C7 axial; C14 on C13 axial; P16 on C13 equatorial | 0.085
3: C2-S3-C4-C5 65°; C6-C7-N9-O10 7°; N12-C13-P16-C17 59°; S3 on C4 axial; F8 on C7 equatorial; N9 on C7 axial; C14 on C13 axial; P16 on C13 equatorial | 0.174
4: C2-S3-C4-C5 63°; C6-C7-N9-O10 26°; N12-C13-P16-C17 -60° | 0.247
5: C2-S3-C4-C5 -60°; C6-C7-N9-O10 -5°; N12-C13-P16-C17 -173° | 0.287

### C#CS[C@H]1CC[C@@](F)([N+](=O)[O-])N[C@@]1(C#C)P(C)C

1: C2-S3-C4-C5 61°; C6-C7-N9-O10 169°; N12-C13-P16-C17 -74°; S3 on C4 axial; F8 on C7 axial; N9 on C7 equatorial; C14 on C13 axial; P16 on C13 equatorial | 0.000
2: C2-S3-C4-C5 53°; C6-C7-N9-O10 -88°; N12-C13-P16-C17 -75°; S3 on C4 axial; F8 on C7 axial; N9 on C7 equatorial; C14 on C13 axial; P16 on C13 equatorial | 0.086
3: C2-S3-C4-C5 -73°; C6-C7-N9-O10 172°; N12-C13-P16-C17 -175°; S3 on C4 axial; F8 on C7 axial; N9 on C7 equatorial; C14 on C13 axial; P16 on C13 equatorial | 0.117
4: C2-S3-C4-C5 145°; C6-C7-N9-O10 -13°; N12-C13-P16-C17 39°; S3 on C4 axial; F8 on C7 axial; N9 on C7 equatorial; C14 on C13 axial; P16 on C13 equatorial | 0.131

### C#CS[C@H]1CCCO1

1: C2-S3-C4-C5 178° | 0.000
2: C2-S3-C4-C5 -174° | 0.008
3: C2-S3-C4-C5 -53° | 0.024
4: C2-S3-C4-C5 56° | 0.043
5: C2-S3-C4-C5 -46° | 0.051

### C#CS[C@H]1CO[C@]2(C(=O)NC(N)=O)C[C@]2(C(N)=O)C1

1: C2-S3-C4-C5 -65°; O6-C7-C8-O9 -171°; C7-C8-N10-C11 179°; C8-N10-C11-N12 0°; N10-C11-N12-H25 -178°; hydrogen bond N12-H···O9 1.93 Å | 0.000
2: C2-S3-C4-C5 70°; O6-C7-C8-O9 -171°; C7-C8-N10-C11 178°; C8-N10-C11-N12 1°; N10-C11-N12-H25 -3°; hydrogen bond N12-H···O9 1.94 Å | 0.006
3: C2-S3-C4-C5 52°; O6-C7-C8-O9 -152°; C7-C8-N10-C11 -179°; C8-N10-C11-N12 -2°; N10-C11-N12-H25 2°; hydrogen bond N12-H···O9 1.94 Å; hydrogen bond N17-H···O9 1.96 Å | 0.070
4: C2-S3-C4-C5 162°; O6-C7-C8-O9 179°; C7-C8-N10-C11 -180°; C8-N10-C11-N12 -2°; N10-C11-N12-H25 1°; hydrogen bond N12-H···O9 1.94 Å | 0.200
5: C2-S3-C4-C5 169°; O6-C7-C8-O9 -166°; C7-C8-N10-C11 -179°; C8-N10-C11-N12 -2°; N10-C11-N12-H25 179°; hydrogen bond N12-H···O9 1.94 Å; hydrogen bond N17-H···O9 1.92 Å | 0.211

### C#CS[C@H]1CO[C@@]2(C(=O)NC(N)=O)C[C@]2(C(N)=O)C1

1: C2-S3-C4-C5 -71°; O6-C7-C8-O9 -165°; C7-C8-N10-C11 177°; C8-N10-C11-N12 4°; N10-C11-N12-H25 -177°; hydrogen bond N12-H···O9 1.93 Å; hydrogen bond N17-H···O6 2.07 Å | 0.000
2: C2-S3-C4-C5 71°; O6-C7-C8-O9 -167°; C7-C8-N10-C11 178°; C8-N10-C11-N12 1°; N10-C11-N12-H25 -3°; hydrogen bond N12-H···O9 1.93 Å; hydrogen bond N17-H···O6 2.14 Å | 0.001
3: C2-S3-C4-C5 -70°; O6-C7-C8-O9 -164°; C7-C8-N10-C11 176°; C8-N10-C11-N12 3°; N10-C11-N12-H25 -176°; hydrogen bond N12-H···O9 1.93 Å | 0.106